Calculated enthalpies of homolysis (isolated molecules, 298.15 K, from a machine-learned potential, ±0.5 kcal/mol):

**NCCOCC(F)(F)F**

| bond | radicals formed | enthalpy of homolysis (kcal/mol) |
| --- | --- | --- |
| C-C | [CH2]N + [CH2]OCC(F)(F)F | 81.8 |
| C-O | NCC[O] + [CH2]C(F)(F)F | 85.6 |
| C-N | [NH2] + [CH2]COCC(F)(F)F | 87.6 |
| C-O | [CH2]CN + [O]CC(F)(F)F | 88.2 |
| C-H | N[CH]COCC(F)(F)F + [H] | 91.0 |
| C-C | [CH2]OCCN + F[C](F)F | 94.9 |
| C-H | NCCO[CH]C(F)(F)F + [H] | 95.9 |
| C-H | NC[CH]OCC(F)(F)F + [H] | 96.8 |
| N-H | [NH]CCOCC(F)(F)F + [H] | 101.3 |
| C-F | NCCOC[C](F)F + [F] | 127.1 |

**NCCOCCO**

| bond | radicals formed | enthalpy of homolysis (kcal/mol) |
| --- | --- | --- |
| C-C | [CH2]N + [CH2]OCCO | 80.2 |
| C-C | [CH2]OCCN + [CH2]O | 84.7 |
| C-N | [NH2] + [CH2]COCCO | 86.6 |
| C-O | [CH2]CN + [O]CCO | 87.2 |
| C-O | NCC[O] + [CH2]CO | 87.2 |
| C-H | N[CH]COCCO + [H] | 91.8 |
| C-H | NCCOC[CH]O + [H] | 92.7 |
| C-H | NC[CH]OCCO + [H] | 94.6 |
| C-O | [CH2]COCCN + [OH] | 95.6 |
| C-H | NCCO[CH]CO + [H] | 95.8 |
| N-H | [NH]CCOCCO + [H] | 100.6 |
| O-H | NCCOCC[O] + [H] | 106.4 |